## Computed heats of reaction (gas phase, 298.15 K, ±0.6 kcal/mol)

reaction                                                                                                 reaction enthalpy (kcal/mol)  ΔG (kcal/mol)
CCC1NC2OCCC2(Cl)S1 -> CCC1NC2=C(CCO2)S1 + Cl (hydrogen chloride)                                         22.4                          10.7
CCC1NCCC1C(N)C#Cc1ccnnc1CN + ClCl (chlorine) -> CCC1NCCC1C(N)(Cl)C#Cc1ccnnc1CN + Cl (hydrogen chloride)  -29.4                         -29.2
CCC1NCCCO1 + C (methane) -> CC (ethane) + CC1NCCCO1                                                      2.5                           1.8
CCC1OCCCC1F + ClCl (chlorine) -> FC1CCCOC1CCCl + Cl (hydrogen chloride)                                  -29.2                         -28.5
CCC1OCCCC1N + ClCl (chlorine) -> CC(Cl)C1OCCCC1N + Cl (hydrogen chloride)                                -30.6                         -29.7